A distorted molecule, calculated positions (Å) and forces (kJ/mol/Å, ±0.9). Atoms in the order of the SMILES, hydrogens last

C=NC(=O)CCCO

Energy above the relaxed shape: 28.3 kJ/mol

atom	x (Å)	y (Å)	z (Å)	Fx (kJ/mol/Å)	Fy (kJ/mol/Å)	Fz (kJ/mol/Å)
C1	-0.763	1.077	-2.427	4.9	-1.5	-4.1
N2	-1.477	1.059	-1.379	-1.9	-19.4	14.2
C3	-0.836	1.005	-0.132	15.0	79.6	34.7
O4	-0.255	1.959	0.335	23.9	47.1	-20.8
C5	-1.026	-0.214	0.684	-87.9	-345.2	-327.5
C6	0.141	-0.633	1.501	58.8	48.8	80.1
C7	1.339	-1.094	0.687	-10.2	2.6	-12.6
O8	1.669	-0.193	-0.362	-0.1	-4.1	-0.8
H9	-1.254	1.145	-3.392	0.5	2.4	2.3
H10	0.324	1.013	-2.397	-1.7	-0.6	-0.3
H11	-1.951	-0.163	1.210	-58.6	32.6	66.4
H12	-1.251	-1.089	-0.104	36.7	158.0	145.2
H13	0.405	0.246	2.091	30.5	-8.2	22.5
H14	-0.129	-1.426	2.200	-6.4	2.3	-3.1
H15	2.199	-1.255	1.341	-3.0	0.5	2.5
H16	1.115	-2.039	0.192	-1.5	1.0	-0.6
H17	1.769	0.682	0.023	0.8	4.1	1.8